## Conformers (calculated, isolated molecules, atoms numbered as in the SMILES, hydrogens last, machine-learned potential, ±0.004 eV)

### O=C(O)Cc1ccc(CC(=O)O)cc1

{"conformer": "1", "shape": "O1-C2-O3-H15 -1°; O1-C2-C4-C5 99°; C2-C4-C5-C6 94°; C7-C8-C9-C10 80°; C8-C9-C10-O11 -95°", "delta_e_ev": 0.000}
{"conformer": "2", "shape": "O1-C2-O3-H15 2°; O1-C2-C4-C5 -92°; C2-C4-C5-C6 68°; C7-C8-C9-C10 -86°; C8-C9-C10-O11 97°", "delta_e_ev": 0.004}
{"conformer": "3", "shape": "O1-C2-O3-H15 0°; O1-C2-C4-C5 -5°; C2-C4-C5-C6 -100°; C7-C8-C9-C10 -104°; C8-C9-C10-O11 -93°", "delta_e_ev": 0.013}
{"conformer": "4", "shape": "O1-C2-O3-H15 0°; O1-C2-C4-C5 0°; C2-C4-C5-C6 -95°; C7-C8-C9-C10 90°; C8-C9-C10-O11 -102°", "delta_e_ev": 0.020}
{"conformer": "5", "shape": "O1-C2-O3-H15 0°; O1-C2-C4-C5 1°; C2-C4-C5-C6 89°; C7-C8-C9-C10 91°; C8-C9-C10-O11 1°", "delta_e_ev": 0.029}

### O=C(O)c1ccc([SiH3])cc1

{"conformer": "1", "shape": "O1-C2-O3-H11 0°; O1-C2-C4-C5 -1°", "delta_e_ev": 0.000}
{"conformer": "2", "shape": "O1-C2-O3-H11 -173°; O1-C2-C4-C5 20°", "delta_e_ev": 0.263}

### O=NOc1ccc(CO)cc1

{"conformer": "1", "shape": "O1-N2-O3-C4 -178°; N2-O3-C4-C5 -131°; C6-C7-C8-O9 48°; C7-C8-O9-H16 56°", "delta_e_ev": 0.000}
{"conformer": "2", "shape": "O1-N2-O3-C4 178°; N2-O3-C4-C5 133°; C6-C7-C8-O9 135°; C7-C8-O9-H16 -56°", "delta_e_ev": 0.001}
{"conformer": "3", "shape": "O1-N2-O3-C4 -178°; N2-O3-C4-C5 51°; C6-C7-C8-O9 -25°; C7-C8-O9-H16 172°", "delta_e_ev": 0.035}

### O=P(O)(O)c1ccc(F)cc1

{"conformer": "1", "shape": "O1-P2-O3-H12 -50°; O1-P2-O4-H13 -28°; O1-P2-C5-C6 -5°", "delta_e_ev": 0.000}
{"conformer": "2", "shape": "O1-P2-O3-H12 -14°; O1-P2-O4-H13 15°; O1-P2-C5-C6 88°", "delta_e_ev": 0.050}
{"conformer": "3", "shape": "O1-P2-O3-H12 22°; O1-P2-O4-H13 -176°; O1-P2-C5-C6 -34°", "delta_e_ev": 0.104}

### O=S(=O)(O)Oc1ccc(C(F)(F)F)cc1

{"conformer": "1", "shape": "O1-S2-O4-H16 -11°; O1-S2-O5-C6 49°; S2-O5-C6-C7 103°; C8-C9-C10-F11 156°", "delta_e_ev": 0.000}
{"conformer": "2", "shape": "O1-S2-O4-H16 -143°; O1-S2-O5-C6 -178°; S2-O5-C6-C7 -80°; C8-C9-C10-F11 37°", "delta_e_ev": 0.001}
{"conformer": "3", "shape": "O1-S2-O4-H16 -27°; O1-S2-O5-C6 -168°; S2-O5-C6-C7 149°; C8-C9-C10-F11 -28°", "delta_e_ev": 0.022}
{"conformer": "4", "shape": "O1-S2-O4-H16 159°; O1-S2-O5-C6 -64°; S2-O5-C6-C7 -92°; C8-C9-C10-F11 25°", "delta_e_ev": 0.030}
{"conformer": "5", "shape": "O1-S2-O4-H16 162°; O1-S2-O5-C6 56°; S2-O5-C6-C7 154°; C8-C9-C10-F11 68°", "delta_e_ev": 0.037}

### O=[N+]([O-])c1ccc(P(=O)(O)O)cc1

{"conformer": "1", "shape": "O1-N2-C4-C5 180°; C6-C7-P8-O9 3°; C7-P8-O10-H16 -103°; C7-P8-O11-H17 174°", "delta_e_ev": 0.000}
{"conformer": "2", "shape": "O1-N2-C4-C5 -1°; C6-C7-P8-O9 -33°; C7-P8-O10-H16 142°; C7-P8-O11-H17 64°", "delta_e_ev": 0.104}